Calculated bond dissociation enthalpies (gas phase, 298.15 K, ±2 kJ/mol)

CC(C)c1cscn1

{"bond": "C-H", "radicals_formed": "CC(C)c1[c]scn1 + [H]", "bond_dissociation_enthalpy_kj_per_mol": 496.5}
{"bond": "C-H", "radicals_formed": "CC(C)c1cs[c]n1 + [H]", "bond_dissociation_enthalpy_kj_per_mol": 464.8}
{"bond": "C-C", "radicals_formed": "C[CH]C + [c]1cscn1", "bond_dissociation_enthalpy_kj_per_mol": 439.1}
{"bond": "C-H", "radicals_formed": "[CH2]C(C)c1cscn1 + [H]", "bond_dissociation_enthalpy_kj_per_mol": 429.0}
{"bond": "C-H", "radicals_formed": "C[C](C)c1cscn1 + [H]", "bond_dissociation_enthalpy_kj_per_mol": 361.4}
{"bond": "C-C", "radicals_formed": "[CH3] + C[CH]c1cscn1", "bond_dissociation_enthalpy_kj_per_mol": 325.1}

CSCOCOC(C)=O

{"bond": "C-H", "radicals_formed": "CSCO[CH]OC(C)=O + [H]", "bond_dissociation_enthalpy_kj_per_mol": 412.9}
{"bond": "C-H", "radicals_formed": "[CH2]C(=O)OCOCSC + [H]", "bond_dissociation_enthalpy_kj_per_mol": 412.5}
{"bond": "C-O", "radicals_formed": "CSCOC[O] + C[C]=O", "bond_dissociation_enthalpy_kj_per_mol": 400.4}
{"bond": "C-H", "radicals_formed": "[CH2]SCOCOC(C)=O + [H]", "bond_dissociation_enthalpy_kj_per_mol": 398.0}
{"bond": "C-C", "radicals_formed": "CSCOCO[C]=O + [CH3]", "bond_dissociation_enthalpy_kj_per_mol": 394.0}
{"bond": "C-H", "radicals_formed": "CS[CH]OCOC(C)=O + [H]", "bond_dissociation_enthalpy_kj_per_mol": 393.3}
{"bond": "C-O", "radicals_formed": "[CH2]OCSC + CC([O])=O", "bond_dissociation_enthalpy_kj_per_mol": 373.7}
{"bond": "C-O", "radicals_formed": "CSC[O] + [CH2]OC(C)=O", "bond_dissociation_enthalpy_kj_per_mol": 365.7}
{"bond": "C-O", "radicals_formed": "[CH2]SC + CC(=O)OC[O]", "bond_dissociation_enthalpy_kj_per_mol": 325.0}
{"bond": "C-S", "radicals_formed": "[CH3] + CC(=O)OCOC[S]", "bond_dissociation_enthalpy_kj_per_mol": 308.3}
{"bond": "C-S", "radicals_formed": "C[S] + [CH2]OCOC(C)=O", "bond_dissociation_enthalpy_kj_per_mol": 300.3}

C=CC1CC(C(F)(F)F)C(=O)O1

{"bond": "C-F", "radicals_formed": "C=CC1CC([C](F)F)C(=O)O1 + [F]", "bond_dissociation_enthalpy_kj_per_mol": 529.4}
{"bond": "C-H", "radicals_formed": "[CH]=CC1CC(C(F)(F)F)C(=O)O1 + [H]", "bond_dissociation_enthalpy_kj_per_mol": 468.7}
{"bond": "C-H", "radicals_formed": "C=[C]C1CC(C(F)(F)F)C(=O)O1 + [H]", "bond_dissociation_enthalpy_kj_per_mol": 459.1}
{"bond": "C-H", "radicals_formed": "C=CC1[CH]C(C(F)(F)F)C(=O)O1 + [H]", "bond_dissociation_enthalpy_kj_per_mol": 420.3}
{"bond": "C-C", "radicals_formed": "[CH]=C + O=C1O[CH]CC1C(F)(F)F", "bond_dissociation_enthalpy_kj_per_mol": 418.6}
{"bond": "C-H", "radicals_formed": "C=CC1C[C](C(F)(F)F)C(=O)O1 + [H]", "bond_dissociation_enthalpy_kj_per_mol": 408.5}
{"bond": "C-C", "radicals_formed": "C=CC1C[CH]C(=O)O1 + F[C](F)F", "bond_dissociation_enthalpy_kj_per_mol": 384.1}
{"bond": "C-H", "radicals_formed": "C=C[C]1CC(C(F)(F)F)C(=O)O1 + [H]", "bond_dissociation_enthalpy_kj_per_mol": 347.1}

CS(=O)c1cc(-c2ccc(C(F)(F)F)cc2)no1

{"bond": "C-C", "radicals_formed": "CS(=O)c1c[c]no1 + FC(F)(F)c1cc[c]cc1", "bond_dissociation_enthalpy_kj_per_mol": 516.6}
{"bond": "C-H", "radicals_formed": "CS(=O)c1[c]c(-c2ccc(C(F)(F)F)cc2)no1 + [H]", "bond_dissociation_enthalpy_kj_per_mol": 513.4}
{"bond": "C-F", "radicals_formed": "CS(=O)c1cc(-c2ccc([C](F)F)cc2)no1 + [F]", "bond_dissociation_enthalpy_kj_per_mol": 491.7}
{"bond": "C-H", "radicals_formed": "CS(=O)c1cc(-c2c[c]c(C(F)(F)F)cc2)no1 + [H]", "bond_dissociation_enthalpy_kj_per_mol": 479.2}
{"bond": "C-H", "radicals_formed": "CS(=O)c1cc(-c2[c]cc(C(F)(F)F)cc2)no1 + [H]", "bond_dissociation_enthalpy_kj_per_mol": 474.6}
{"bond": "C-C", "radicals_formed": "CS(=O)c1cc(-c2cc[c]cc2)no1 + F[C](F)F", "bond_dissociation_enthalpy_kj_per_mol": 461.1}
{"bond": "C-H", "radicals_formed": "[CH2]S(=O)c1cc(-c2ccc(C(F)(F)F)cc2)no1 + [H]", "bond_dissociation_enthalpy_kj_per_mol": 431.5}
{"bond": "C-S", "radicals_formed": "C[S]=O + FC(F)(F)c1ccc(-c2c[c]on2)cc1", "bond_dissociation_enthalpy_kj_per_mol": 283.9}
{"bond": "C-S", "radicals_formed": "[CH3] + O=[S]c1cc(-c2ccc(C(F)(F)F)cc2)no1", "bond_dissociation_enthalpy_kj_per_mol": 220.3}